# Conformers, computed (isolated molecules, atoms numbered as in the SMILES, hydrogens last, from a machine-learned potential, ±0.4 kJ/mol)

## COC(=O)CC(=O)N(C)CCl

| conformer | shape | relative energy (kJ/mol) |
| --- | --- | --- |
| 1 | C1-O2-C3-O4 0°; O2-C3-C5-C6 -132°; C3-C5-C6-O7 99°; C5-C6-N8-C9 -171°; C6-N8-C10-Cl11 -85° | 0.0 |
| 2 | C1-O2-C3-O4 -2°; O2-C3-C5-C6 -51°; C3-C5-C6-O7 113°; C5-C6-N8-C9 177°; C6-N8-C10-Cl11 92° | 2.4 |
| 3 | C1-O2-C3-O4 -5°; O2-C3-C5-C6 -83°; C3-C5-C6-O7 1°; C5-C6-N8-C9 -172°; C6-N8-C10-Cl11 -82° | 4.6 |
| 4 | C1-O2-C3-O4 -5°; O2-C3-C5-C6 -82°; C3-C5-C6-O7 -2°; C5-C6-N8-C9 171°; C6-N8-C10-Cl11 82° | 5.4 |
| 5 | C1-O2-C3-O4 -1°; O2-C3-C5-C6 -162°; C3-C5-C6-O7 102°; C5-C6-N8-C9 16°; C6-N8-C10-Cl11 -93° | 6.3 |

## COC(=O)CC(=O)N(C)CF

| conformer | shape | relative energy (kJ/mol) |
| --- | --- | --- |
| 1 | C1-O2-C3-O4 3°; O2-C3-C5-C6 50°; C3-C5-C6-O7 -116°; C5-C6-N8-C9 -175°; C6-N8-C10-F11 -86° | 0.0 |
| 2 | C1-O2-C3-O4 -5°; O2-C3-C5-C6 -83°; C3-C5-C6-O7 1°; C5-C6-N8-C9 -173°; C6-N8-C10-F11 -81° | 2.5 |
| 3 | C1-O2-C3-O4 -5°; O2-C3-C5-C6 -85°; C3-C5-C6-O7 3°; C5-C6-N8-C9 -174°; C6-N8-C10-F11 -81° | 2.6 |
| 4 | C1-O2-C3-O4 5°; O2-C3-C5-C6 83°; C3-C5-C6-O7 2°; C5-C6-N8-C9 -173°; C6-N8-C10-F11 -81° | 3.2 |
| 5 | C1-O2-C3-O4 1°; O2-C3-C5-C6 6°; C3-C5-C6-O7 99°; C5-C6-N8-C9 -173°; C6-N8-C10-F11 -85° | 5.1 |

## COC(=O)CC(=O)N(C)COC(C)=O

| conformer | shape | relative energy (kJ/mol) |
| --- | --- | --- |
| 1 | C1-O2-C3-O4 -3°; O2-C3-C5-C6 -175°; C3-C5-C6-O7 -100°; C5-C6-N8-C9 -176°; C6-N8-C10-O11 -94° | 0.0 |
| 2 | C1-O2-C3-O4 0°; O2-C3-C5-C6 152°; C3-C5-C6-O7 -94°; C5-C6-N8-C9 -2°; C6-N8-C10-O11 -84° | 7.8 |
| 3 | C1-O2-C3-O4 -5°; O2-C3-C5-C6 -84°; C3-C5-C6-O7 0°; C5-C6-N8-C9 173°; C6-N8-C10-O11 81° | 9.9 |
| 4 | C1-O2-C3-O4 5°; O2-C3-C5-C6 83°; C3-C5-C6-O7 -1°; C5-C6-N8-C9 174°; C6-N8-C10-O11 81° | 10.2 |
| 5 | C1-O2-C3-O4 -1°; O2-C3-C5-C6 -169°; C3-C5-C6-O7 103°; C5-C6-N8-C9 18°; C6-N8-C10-O11 -88° | 12.2 |

## COC(=O)CC(=O)N(C)CP(C)C

| conformer | shape | relative energy (kJ/mol) |
| --- | --- | --- |
| 1 | C1-O2-C3-O4 0°; O2-C3-C5-C6 161°; C3-C5-C6-O7 -95°; C5-C6-N8-C9 -2°; C6-N8-C10-P11 106° | 0.0 |
| 2 | C1-O2-C3-O4 0°; O2-C3-C5-C6 163°; C3-C5-C6-O7 -105°; C5-C6-N8-C9 -6°; C6-N8-C10-P11 -107° | 1.1 |
| 3 | C1-O2-C3-O4 -1°; O2-C3-C5-C6 38°; C3-C5-C6-O7 -119°; C5-C6-N8-C9 -4°; C6-N8-C10-P11 -107° | 2.6 |
| 4 | C1-O2-C3-O4 -6°; O2-C3-C5-C6 -83°; C3-C5-C6-O7 -2°; C5-C6-N8-C9 -3°; C6-N8-C10-P11 -105° | 3.6 |
| 5 | C1-O2-C3-O4 0°; O2-C3-C5-C6 -148°; C3-C5-C6-O7 94°; C5-C6-N8-C9 177°; C6-N8-C10-P11 -118° | 6.1 |

## COC(=O)CC(=O)N(C)CS

| conformer | shape | relative energy (kJ/mol) |
| --- | --- | --- |
| 1 | C1-O2-C3-O4 1°; O2-C3-C5-C6 167°; C3-C5-C6-O7 -98°; C5-C6-N8-C9 -20°; C6-N8-C10-S11 81° | 0.0 |
| 2 | C1-O2-C3-O4 0°; O2-C3-C5-C6 155°; C3-C5-C6-O7 -110°; C5-C6-N8-C9 9°; C6-N8-C10-S11 -83° | 1.4 |
| 3 | C1-O2-C3-O4 5°; O2-C3-C5-C6 82°; C3-C5-C6-O7 4°; C5-C6-N8-C9 -18°; C6-N8-C10-S11 79° | 2.0 |
| 4 | C1-O2-C3-O4 5°; O2-C3-C5-C6 85°; C3-C5-C6-O7 -3°; C5-C6-N8-C9 18°; C6-N8-C10-S11 -78° | 2.1 |
| 5 | C1-O2-C3-O4 -1°; O2-C3-C5-C6 -39°; C3-C5-C6-O7 -93°; C5-C6-N8-C9 10°; C6-N8-C10-S11 -80° | 6.6 |

## COC(=O)CC(=O)N(C)CS(C)(=O)=O

| conformer | shape | relative energy (kJ/mol) |
| --- | --- | --- |
| 1 | C1-O2-C3-O4 1°; O2-C3-C5-C6 -176°; C3-C5-C6-O7 -105°; C5-C6-N8-C9 -7°; C6-N8-C10-S11 96° | 0.0 |
| 2 | C1-O2-C3-O4 -2°; O2-C3-C5-C6 -29°; C3-C5-C6-O7 116°; C5-C6-N8-C9 4°; C6-N8-C10-S11 -90° | 0.9 |
| 3 | C1-O2-C3-O4 0°; O2-C3-C5-C6 -14°; C3-C5-C6-O7 -91°; C5-C6-N8-C9 -4°; C6-N8-C10-S11 96° | 4.7 |
| 4 | C1-O2-C3-O4 -5°; O2-C3-C5-C6 -90°; C3-C5-C6-O7 8°; C5-C6-N8-C9 6°; C6-N8-C10-S11 -94° | 7.7 |
| 5 | C1-O2-C3-O4 5°; O2-C3-C5-C6 81°; C3-C5-C6-O7 3°; C5-C6-N8-C9 5°; C6-N8-C10-S11 -93° | 8.2 |